Acidities (computed, isolated molecules, 298.15 K, from a machine-learned potential, ±0.019 eV):

**CC(=O)OC1CCN1**

ion formed: atom, deprotonation enthalpy (eV)
[CH2-]C(=O)OC1CCN1: C, 16.030

**CC1CCN1**

CC1CC[N-]1: N, 17.040